Molecules relaxed and distorted: computed positions (Å); atoms in the order of the SMILES, hydrogens last

**C=CCCCc1ccc(C)cc1**

0.49 eV higher:
Positions:
C1 -0.07 2.10 2.74
C2 -1.14 2.35 2.00
C3 -1.86 1.23 1.27
C4 -1.96 1.53 -0.29
C5 -0.62 1.55 -0.99
C6 0.09 0.26 -0.98
C7 1.24 0.10 -0.17
C8 1.90 -1.14 -0.11
C9 1.43 -2.23 -0.85
C10 2.12 -3.56 -0.76
C11 0.27 -2.02 -1.62
C12 -0.35 -0.82 -1.70
H13 0.40 1.14 2.84
H14 0.43 2.93 3.28
H15 -1.55 3.27 1.88
H16 -1.31 0.28 1.39
H17 -2.86 1.10 1.62
H18 -2.47 2.47 -0.41
H19 -2.60 0.74 -0.70
H20 -0.80 1.87 -1.99
H21 0.00 2.32 -0.55
H22 1.60 0.96 0.40
H23 2.78 -1.25 0.49
H24 1.97 -4.15 -1.73
H25 3.14 -3.47 -0.56
H26 1.65 -4.22 0.02
H27 -0.08 -2.87 -2.21
H28 -1.25 -0.70 -2.28

Relaxed:
Positions:
C1 -0.06 2.13 2.73
C2 -1.15 2.31 1.98
C3 -1.86 1.23 1.23
C4 -1.98 1.53 -0.26
C5 -0.63 1.59 -0.98
C6 0.10 0.27 -0.95
C7 1.24 0.09 -0.17
C8 1.89 -1.14 -0.12
C9 1.42 -2.23 -0.84
C10 2.10 -3.57 -0.77
C11 0.28 -2.05 -1.63
C12 -0.37 -0.82 -1.68
H13 0.39 1.15 2.83
H14 0.41 2.95 3.25
H15 -1.56 3.31 1.89
H16 -1.34 0.28 1.38
H17 -2.86 1.11 1.64
H18 -2.49 2.49 -0.40
H19 -2.61 0.77 -0.73
H20 -0.80 1.88 -2.02
H21 0.00 2.36 -0.53
H22 1.63 0.93 0.40
H23 2.78 -1.25 0.49
H24 1.99 -4.12 -1.70
H25 3.16 -3.45 -0.56
H26 1.67 -4.18 0.03
H27 -0.10 -2.88 -2.21
H28 -1.25 -0.71 -2.30

**CCC[C@H](OC(C)=O)[S@](C)=O**

1.30 eV higher:
Positions:
C1 3.48 1.01 0.44
C2 2.16 0.56 -0.11
C3 1.36 -0.36 0.76
C4 0.02 -0.80 0.16
O5 -0.76 0.37 -0.02
C6 -1.45 0.45 -1.30
C7 -2.21 1.74 -1.38
O8 -1.30 -0.38 -2.08
S9 -0.80 -1.95 1.36
C10 -2.40 -2.05 0.46
O11 -1.03 -1.17 2.62
H12 4.00 1.69 -0.22
H13 3.29 1.49 1.35
H14 4.10 0.09 0.70
H15 2.31 0.02 -1.17
H16 1.51 1.52 -0.47
H17 1.95 -1.19 1.10
H18 1.07 0.23 1.72
H19 0.20 -1.34 -0.78
H20 -2.95 1.75 -0.64
H21 -1.51 2.55 -1.25
H22 -2.71 1.76 -2.38
H23 -2.93 -1.02 0.55
H24 -2.26 -2.37 -0.49
H25 -2.99 -2.79 1.15

Relaxed:
Positions:
C1 3.44 1.01 0.47
C2 2.12 0.59 -0.16
C3 1.31 -0.30 0.78
C4 0.01 -0.77 0.16
O5 -0.81 0.37 -0.09
C6 -1.42 0.44 -1.30
C7 -2.20 1.71 -1.41
O8 -1.33 -0.41 -2.15
S9 -0.79 -1.92 1.34
C10 -2.38 -2.02 0.51
O11 -1.02 -1.20 2.61
H12 4.00 1.67 -0.19
H13 3.27 1.54 1.41
H14 4.06 0.14 0.69
H15 2.30 0.06 -1.09
H16 1.53 1.48 -0.40
H17 1.89 -1.18 1.05
H18 1.08 0.23 1.71
H19 0.16 -1.33 -0.76
H20 -2.95 1.74 -0.62
H21 -1.54 2.56 -1.27
H22 -2.68 1.75 -2.38
H23 -2.85 -1.04 0.55
H24 -2.23 -2.35 -0.52
H25 -2.97 -2.75 1.06